## Calculated reaction enthalpies from bond strengths (isolated molecules, 298.15 K, bond dissociation enthalpies in kJ/mol, ±2 kJ/mol)

CC(O)CC(=O)CS(C)(=O)=O + chlorine (ClCl) -> hydrogen chloride (Cl) + CS(=O)(=O)CC(=O)CC(O)CCl; broken H-C in CC(O)CC(=O)CS(C)(=O)=O 430.6, Cl-Cl in chlorine (ClCl) 242.0; formed H-Cl in hydrogen chloride (Cl) 431.1, C-Cl in CS(=O)(=O)CC(=O)CC(O)CCl 355.6; ΔH 672.6 - 786.7 = -114.1 kJ/mol

CC(O)CC(=O)C[N+](=O)[O-] + ammonia (N) -> N[N+](=O)[O-] + CC(=O)CC(C)O; broken N-C in CC(O)CC(=O)C[N+](=O)[O-] 213.6, N-H in ammonia (N) 448.6; formed N-N in N[N+](=O)[O-] 215.4, C-H in CC(=O)CC(C)O 403.2; ΔH 662.2 - 618.6 = 43.6 kJ/mol

CCC(=O)CC(O)C(C)C + chloromethane (CCl) -> CC(=O)CC(O)C(C)C + chloroethane (CCCl); broken C-C in CCC(=O)CC(O)C(C)C 355.3, C-Cl in chloromethane (CCl) 349.7; formed C-C in CC(=O)CC(O)C(C)C 358.3, C-Cl in chloroethane (CCCl) 354.2; ΔH 705.0 - 712.5 = -7.5 kJ/mol

CCC(O)CC(C)=O + chlorine (ClCl) -> CC(=O)CC(O)CCl + chloromethane (CCl); broken C-C in CCC(O)CC(C)=O 379.9, Cl-Cl in chlorine (ClCl) 242.0; formed C-Cl in CC(=O)CC(O)CCl 359.0, C-Cl in chloromethane (CCl) 349.7; ΔH 621.9 - 708.7 = -86.8 kJ/mol